## Reaction enthalpies from bond strengths (calculated, gas phase, 298.15 K, bond dissociation enthalpies in kcal/mol, ±0.6 kcal/mol)

CC(CC(N)=O)C(=O)O + hydrogen peroxide (OO) -> CC(CC(=O)O)C(=O)O + hydroxylamine (NO); broken C-N in CC(CC(N)=O)C(=O)O 99.8, O-O in hydrogen peroxide (OO) 50.1; formed C-O in CC(CC(=O)O)C(=O)O 110.2, N-O in hydroxylamine (NO) 63.6; ΔH 149.9 - 173.8 = -23.9 kcal/mol

O=C1NC(=O)C(c2cccs2)C1CCO + bromine (BrBr) -> OCCBr + O=C1NC(=O)C(c2cccs2)C1Br; broken C-C in O=C1NC(=O)C(c2cccs2)C1CCO 87.0, Br-Br in bromine (BrBr) 46.0; formed C-Br in OCCBr 72.4, C-Br in O=C1NC(=O)C(c2cccs2)C1Br 61.0; ΔH 133.0 - 133.4 = -0.4 kcal/mol

C=CC=C(C(=O)C(F)(F)F)C(C)(C)C + water (O) -> C=CC=C(O)C(=O)C(F)(F)F + isobutane (CC(C)C); broken C-C in C=CC=C(C(=O)C(F)(F)F)C(C)(C)C 93.7, O-H in water (O) 118.6; formed C-O in C=CC=C(O)C(=O)C(F)(F)F 112.4, C-H in isobutane (CC(C)C) 96.8; ΔH 212.3 - 209.2 = 3.1 kcal/mol